# Bond dissociation enthalpies, calculated (gas phase, 298.15 K, from a machine-learned potential, ±1.9 kJ/mol)

## CC(=O)NC1CC(=O)N(CO)C1

bond: radicals formed | bond dissociation enthalpy (kJ/mol)
- C-C: [CH3] (methyl radical) + O=[C]NC1CC(=O)N(CO)C1 | 372.1
- C-N: C[C]=O (acetyl radical) + [NH]C1CC(=O)N(CO)C1 | 403.8
- C-N: CC([NH])=O + O=C1C[CH]CN1CO | 393.5
- C-N: CC(=O)NC1C[N]C(=O)C1 + [CH2]O | 402.2
- C-O: [CH2]N1CC(NC(C)=O)CC1=O + [OH] (hydroxyl radical) | 377.6
- C-H: [CH2]C(=O)NC1CC(=O)N(CO)C1 + [H] (hydrogen atom) | 409.5
- N-H: CC(=O)[N]C1CC(=O)N(CO)C1 + [H] (hydrogen atom) | 448.6
- C-H: CC(=O)N[C]1CC(=O)N(CO)C1 + [H] (hydrogen atom) | 389.5
- C-H: CC(=O)NC1[CH]C(=O)N(CO)C1 + [H] (hydrogen atom) | 400.8
- C-H: CC(=O)NC1CC(=O)N([CH]O)C1 + [H] (hydrogen atom) | 382.0
- O-H: CC(=O)NC1CC(=O)N(C[O])C1 + [H] (hydrogen atom) | 444.4
- C-H: CC(=O)NC1[CH]N(CO)C(=O)C1 + [H] (hydrogen atom) | 386.5

## NC(=O)c1ccon1

- C-N: [NH2] (amino radical) + O=[C]c1ccon1 | 434.8
- C-C: N[C]=O + [c]1ccon1 | 445.4
- N-H: [NH]C(=O)c1ccon1 + [H] (hydrogen atom) | 487.2
- C-H: NC(=O)c1[c]con1 + [H] (hydrogen atom) | 516.0
- C-H: NC(=O)c1c[c]on1 + [H] (hydrogen atom) | 500.3

## CSC1CCCN1

- C-S: [CH3] (methyl radical) + [S]C1CCCN1 | 303.3
- C-S: C[S] + [CH]1CCCN1 | 275.8
- C-H: [CH2]SC1CCCN1 + [H] (hydrogen atom) | 389.8
- C-H: CS[C]1CCCN1 + [H] (hydrogen atom) | 364.2
- C-H: CSC1[CH]CCN1 + [H] (hydrogen atom) | 403.7
- C-H: CSC1C[CH]CN1 + [H] (hydrogen atom) | 406.8
- C-H: CSC1CC[CH]N1 + [H] (hydrogen atom) | 380.2
- N-H: CSC1CCC[N]1 + [H] (hydrogen atom) | 382.4

## Nc1cc[nH]n1

- C-N: [NH2] (amino radical) + [c]1cc[nH]n1 | 456.1
- N-H: [NH]c1cc[nH]n1 + [H] (hydrogen atom) | 379.2
- C-H: Nc1[c]c[nH]n1 + [H] (hydrogen atom) | 505.5
- C-H: Nc1c[c][nH]n1 + [H] (hydrogen atom) | 498.1
- N-H: NC1=N[N]C=C1 + [H] (hydrogen atom) | 390.3